Conformers (calculated, gas phase, atoms numbered as in the SMILES, hydrogens last, machine-learned potential, ±0.1 kcal/mol):

COc1ccc(C(=O)CCC(=O)C(F)F)cc1:

conformer	shape	relative energy (kcal/mol)
1	C1-O2-C3-C4 -180°; C5-C6-C7-O8 -176°; C6-C7-C9-C10 175°; C7-C9-C10-C11 64°; C9-C10-C11-O12 42°	0.00
2	C1-O2-C3-C4 1°; C5-C6-C7-O8 0°; C6-C7-C9-C10 179°; C7-C9-C10-C11 -68°; C9-C10-C11-O12 -18°	0.19
3	C1-O2-C3-C4 -180°; C5-C6-C7-O8 179°; C6-C7-C9-C10 180°; C7-C9-C10-C11 -179°; C9-C10-C11-O12 0°	0.83
4	C1-O2-C3-C4 0°; C5-C6-C7-O8 180°; C6-C7-C9-C10 180°; C7-C9-C10-C11 -176°; C9-C10-C11-O12 6°	0.84
5	C1-O2-C3-C4 1°; C5-C6-C7-O8 0°; C6-C7-C9-C10 176°; C7-C9-C10-C11 174°; C9-C10-C11-O12 1°	2.41

CC(=O)c1cncc(C(F)(F)F)c1:

conformer	shape	relative energy (kcal/mol)
1	C1-C2-C4-C5 0°; C7-C8-C9-F10 -89°	0.00
2	C1-C2-C4-C5 180°; C7-C8-C9-F10 -84°	0.50
3	C1-C2-C4-C5 -180°; C7-C8-C9-F10 -180°	0.54

C=CC#Cc1c(CC)cc(COc2ccccc2)c(P(C)C)c1O:

conformer	shape	relative energy (kcal/mol)
1	C5-C6-C7-C8 -81°; C9-C10-C11-O12 -12°; C10-C11-O12-C13 -77°; C11-O12-C13-C14 4°; C10-C19-P20-C21 -129°	0.00
2	C5-C6-C7-C8 -81°; C9-C10-C11-O12 -16°; C10-C11-O12-C13 -75°; C11-O12-C13-C14 2°; C10-C19-P20-C21 -129°	0.03
3	C5-C6-C7-C8 -177°; C9-C10-C11-O12 -15°; C10-C11-O12-C13 -76°; C11-O12-C13-C14 1°; C10-C19-P20-C21 -129°	0.73
4	C5-C6-C7-C8 -179°; C9-C10-C11-O12 -13°; C10-C11-O12-C13 -76°; C11-O12-C13-C14 -179°; C10-C19-P20-C21 -129°	0.77
5	C5-C6-C7-C8 -179°; C9-C10-C11-O12 0°; C10-C11-O12-C13 -179°; C11-O12-C13-C14 0°; C10-C19-P20-C21 -128°	1.07

O=C(O)C/C=C/C(=O)OCC(F)(F)F:

conformer	shape	relative energy (kcal/mol)
1	O1-C2-O3-H15 0°; O1-C2-C4-C5 6°; C2-C4-C5-C6 130°; C5-C6-C7-O8 -3°; C6-C7-O9-C10 -180°	0.00
2	O1-C2-O3-H15 0°; O1-C2-C4-C5 -10°; C2-C4-C5-C6 -132°; C5-C6-C7-O8 1°; C6-C7-O9-C10 -178°	0.21
3	O1-C2-O3-H15 0°; O1-C2-C4-C5 8°; C2-C4-C5-C6 132°; C5-C6-C7-O8 179°; C6-C7-O9-C10 180°	0.28
4	O1-C2-O3-H15 1°; O1-C2-C4-C5 19°; C2-C4-C5-C6 3°; C5-C6-C7-O8 2°; C6-C7-O9-C10 180°	0.87

CS[C@H](C(=O)C1CC1)c1ccccc1:

conformer	shape	relative energy (kcal/mol)
1	C1-S2-C3-C4 -58°; S2-C3-C4-O5 115°; C3-C4-C6-C7 146°; S2-C3-C9-C10 -160°	0.00
2	C1-S2-C3-C4 68°; S2-C3-C4-O5 -94°; C3-C4-C6-C7 146°; S2-C3-C9-C10 -88°	0.74
3	C1-S2-C3-C4 -60°; S2-C3-C4-O5 -11°; C3-C4-C6-C7 -146°; S2-C3-C9-C10 -109°	1.05
4	C1-S2-C3-C4 -171°; S2-C3-C4-O5 -107°; C3-C4-C6-C7 144°; S2-C3-C9-C10 -124°	1.46

CC[C@H]1C[C@H]2CCN[C@@]2(N(C)C)CN1:

conformer	shape	relative energy (kcal/mol)
1	C1-C2-C3-C4 180°; N8-C9-N10-C11 70°	0.00
2	C1-C2-C3-C4 -59°; N8-C9-N10-C11 -55°	0.69
3	C1-C2-C3-C4 178°; N8-C9-N10-C11 70°; C2 on C3 equatorial; C6 on C5 equatorial; N8 on C9 axial; N10 on C9 equatorial	0.98
4	C1-C2-C3-C4 67°; N8-C9-N10-C11 70°; C2 on C3 equatorial; C6 on C5 equatorial; N8 on C9 axial; N10 on C9 equatorial	1.19
5	C1-C2-C3-C4 -57°; N8-C9-N10-C11 70°; C2 on C3 equatorial; C6 on C5 equatorial; N8 on C9 axial; N10 on C9 equatorial	1.68